Distorted molecules, computed positions (Å), relaxed positions (Å), forces (eV/Å, ±0.009) and work on the way back, half of force times distance (eV). Atoms in the order of the SMILES, hydrogens last

C=CCOC(=S)CC#N

| atom | x (Å) | y (Å) | z (Å) | x0 (Å) | y0 (Å) | z0 (Å) | Fx (eV/Å) | Fy (eV/Å) | Fz (eV/Å) | work (eV) |
| --- | --- | --- | --- | --- | --- | --- | --- | --- | --- | --- |
| C1 | -0.350 | 3.066 | -0.720 | -0.350 | 3.066 | -0.720 | -2.905 | 2.986 | 0.411 | 0.000 |
| C2 | -0.721 | 1.789 | -0.758 | -0.721 | 1.789 | -0.758 | -0.342 | 0.254 | 0.043 | 0.000 |
| C3 | 0.248 | 0.676 | -0.950 | 0.248 | 0.676 | -0.950 | 0.059 | 0.008 | 0.016 | 0.000 |
| O4 | 0.063 | -0.241 | 0.150 | 0.063 | -0.241 | 0.150 | -0.025 | 0.035 | 0.009 | 0.000 |
| C5 | 0.772 | -1.359 | 0.153 | 0.772 | -1.359 | 0.153 | 0.030 | -0.008 | -0.035 | 0.000 |
| S6 | 1.891 | -1.808 | -0.936 | 1.891 | -1.808 | -0.936 | -0.007 | 0.006 | 0.010 | 0.000 |
| C7 | 0.413 | -2.183 | 1.373 | 0.413 | -2.183 | 1.373 | 0.034 | -0.039 | 0.004 | 0.000 |
| C8 | -1.027 | -2.418 | 1.470 | -1.027 | -2.418 | 1.470 | -0.048 | -0.002 | 0.004 | 0.000 |
| N9 | -2.164 | -2.615 | 1.539 | -2.164 | -2.615 | 1.539 | 0.029 | 0.004 | -0.004 | 0.000 |
| H10 | 0.691 | 3.350 | -0.800 | 0.691 | 3.350 | -0.800 | -0.095 | 0.266 | 0.023 | 0.000 |
| H11 | -1.293 | 4.096 | -0.585 | -1.075 | 3.858 | -0.616 | 3.251 | -3.539 | -0.465 | 0.783 |
| H12 | -1.764 | 1.512 | -0.673 | -1.764 | 1.512 | -0.673 | 0.019 | -0.019 | -0.009 | 0.000 |
| H13 | 0.069 | 0.123 | -1.873 | 0.069 | 0.123 | -1.873 | -0.007 | 0.016 | -0.002 | 0.000 |
| H14 | 1.280 | 1.023 | -0.950 | 1.280 | 1.023 | -0.950 | 0.024 | -0.005 | -0.013 | 0.000 |
| H15 | 0.737 | -1.642 | 2.263 | 0.737 | -1.642 | 2.263 | 0.000 | 0.007 | 0.006 | 0.000 |
| H16 | 0.938 | -3.133 | 1.330 | 0.938 | -3.133 | 1.330 | -0.019 | 0.026 | 0.001 | 0.000 |

Sum of the work: 0.783 eV. Energy above the relaxed shape: 1.053 eV

C=C[C@@H]([SiH3])OC(=O)CN

| atom | x (Å) | y (Å) | z (Å) | x0 (Å) | y0 (Å) | z0 (Å) | Fx (eV/Å) | Fy (eV/Å) | Fz (eV/Å) | work (eV) |
| --- | --- | --- | --- | --- | --- | --- | --- | --- | --- | --- |
| C1 | -0.454 | -0.695 | 3.178 | -0.454 | -0.695 | 3.178 | -2.243 | 1.488 | -2.630 | 0.000 |
| C2 | 0.004 | -0.387 | 1.965 | 0.004 | -0.387 | 1.965 | -0.070 | 0.025 | -0.033 | 0.000 |
| C3 | -0.826 | 0.284 | 0.921 | -0.826 | 0.284 | 0.921 | 0.025 | 0.010 | -0.011 | 0.000 |
| Si4 | -0.305 | 2.110 | 0.720 | -0.305 | 2.110 | 0.720 | -0.003 | -0.009 | -0.028 | 0.000 |
| O5 | -0.828 | -0.498 | -0.310 | -0.828 | -0.498 | -0.310 | -0.008 | 0.000 | 0.002 | 0.000 |
| C6 | 0.211 | -0.317 | -1.123 | 0.211 | -0.317 | -1.123 | 0.023 | 0.050 | 0.000 | 0.000 |
| O7 | 1.104 | 0.469 | -0.901 | 1.104 | 0.469 | -0.901 | -0.024 | -0.032 | 0.000 | 0.000 |
| C8 | 0.120 | -1.199 | -2.351 | 0.120 | -1.199 | -2.351 | 0.035 | -0.002 | -0.006 | 0.000 |
| N9 | 1.206 | -1.057 | -3.293 | 1.206 | -1.057 | -3.293 | -0.018 | 0.001 | 0.006 | 0.000 |
| H10 | -1.486 | -0.516 | 3.449 | -1.486 | -0.516 | 3.449 | -0.025 | 0.025 | -0.051 | 0.000 |
| H11 | 0.142 | -1.087 | 3.870 | 0.194 | -1.121 | 3.930 | 2.334 | -1.544 | 2.717 | 0.168 |
| H12 | 1.043 | -0.565 | 1.709 | 1.043 | -0.565 | 1.709 | -0.016 | 0.000 | 0.007 | 0.000 |
| H13 | -1.872 | 0.269 | 1.227 | -1.872 | 0.269 | 1.227 | 0.004 | -0.005 | 0.000 | 0.000 |
| H14 | -0.653 | 2.618 | -0.620 | -0.653 | 2.618 | -0.620 | 0.002 | -0.004 | 0.014 | 0.000 |
| H15 | -1.145 | 2.820 | 1.712 | -1.145 | 2.820 | 1.712 | -0.005 | 0.006 | 0.009 | 0.000 |
| H16 | 1.101 | 2.352 | 1.066 | 1.101 | 2.352 | 1.066 | 0.000 | 0.003 | 0.003 | 0.000 |
| H17 | 0.054 | -2.232 | -2.010 | 0.054 | -2.232 | -2.010 | -0.003 | -0.010 | 0.002 | 0.000 |
| H18 | -0.829 | -0.980 | -2.840 | -0.829 | -0.980 | -2.840 | -0.010 | 0.001 | -0.001 | 0.000 |
| H19 | 2.085 | -1.263 | -2.837 | 2.085 | -1.263 | -2.837 | -0.001 | -0.001 | 0.005 | 0.000 |
| H20 | 1.274 | -0.094 | -3.593 | 1.274 | -0.094 | -3.593 | 0.001 | -0.001 | -0.002 | 0.000 |

Sum of the work: 0.168 eV. Energy above the relaxed shape: 0.154 eV